## Calculated conformers (gas phase, atoms numbered as in the SMILES, hydrogens last, from a machine-learned potential, ±0.1 kcal/mol)

### Cc1cc([C@H](C)[C@@H]2CCS[C@@H]2OC(F)(F)F)cc(N(C)C)c1

| conformer | shape | relative energy (kcal/mol) |
| --- | --- | --- |
| 1 | C3-C4-C5-C6 61°; C4-C5-C7-C8 -57°; S10-C11-O12-C13 89°; C11-O12-C13-F14 -176°; C17-C18-N19-C20 17° | 0.00 |
| 2 | C3-C4-C5-C6 63°; C4-C5-C7-C8 -57°; S10-C11-O12-C13 89°; C11-O12-C13-F14 64°; C17-C18-N19-C20 -17° | 0.01 |
| 3 | C3-C4-C5-C6 -120°; C4-C5-C7-C8 -58°; S10-C11-O12-C13 88°; C11-O12-C13-F14 -56°; C17-C18-N19-C20 -162° | 0.06 |
| 4 | C3-C4-C5-C6 -122°; C4-C5-C7-C8 -56°; S10-C11-O12-C13 88°; C11-O12-C13-F14 -176°; C17-C18-N19-C20 18° | 0.07 |

### N#Cc1ccc(N[C@H](B(O)O)C(=O)O)cc1

| conformer | shape | relative energy (kcal/mol) |
| --- | --- | --- |
| 1 | C5-C6-N7-C8 166°; C6-N7-C8-B9 -154°; N7-C8-B9-O10 15°; C8-B9-O10-H21 179°; C8-B9-O11-H22 5°; hydrogen bond N7-H···O10 2.25 Å; hydrogen bond O11-H···O13 2.01 Å | 0.00 |
| 2 | C5-C6-N7-C8 -163°; C6-N7-C8-B9 -84°; N7-C8-B9-O10 -21°; C8-B9-O10-H21 3°; C8-B9-O11-H22 180° | 1.67 |
| 3 | C5-C6-N7-C8 5°; C6-N7-C8-B9 -172°; N7-C8-B9-O10 4°; C8-B9-O10-H21 -179°; C8-B9-O11-H22 4° | 1.71 |

### CC(C)(NO)[C@H]1CCCCC[C@H](OC(=O)c2cnnnc2)C1

| conformer | shape | relative energy (kcal/mol) |
| --- | --- | --- |
| 1 | C1-C2-N4-O5 -54°; C2-N4-O5-H30 -128°; C1-C2-C6-C7 172°; C11-C12-O13-C14 84°; C12-O13-C14-O15 1° | 0.00 |
| 2 | C1-C2-N4-O5 -51°; C2-N4-O5-H30 -128°; C1-C2-C6-C7 -178°; C11-C12-O13-C14 154°; C12-O13-C14-O15 -1° | 0.26 |
| 3 | C1-C2-N4-O5 -49°; C2-N4-O5-H30 -124°; C1-C2-C6-C7 -53°; C11-C12-O13-C14 152°; C12-O13-C14-O15 -2° | 1.20 |
| 4 | C1-C2-N4-O5 -55°; C2-N4-O5-H30 -128°; C1-C2-C6-C7 165°; C11-C12-O13-C14 82°; C12-O13-C14-O15 1° | 2.03 |
| 5 | C1-C2-N4-O5 -54°; C2-N4-O5-H30 -127°; C1-C2-C6-C7 172°; C11-C12-O13-C14 -68°; C12-O13-C14-O15 -1° | 2.07 |

### CC(C)(NO)[C@H]1CCCCC[C@@H](OC(=O)c2cnnnc2)C1

| conformer | shape | relative energy (kcal/mol) |
| --- | --- | --- |
| 1 | C1-C2-N4-O5 67°; C2-N4-O5-H30 -124°; C1-C2-C6-C7 -70°; C11-C12-O13-C14 -162°; C12-O13-C14-O15 0° | 0.00 |
| 2 | C1-C2-N4-O5 -172°; C2-N4-O5-H30 -128°; C1-C2-C6-C7 -59°; C11-C12-O13-C14 -83°; C12-O13-C14-O15 -1° | 1.23 |
| 3 | C1-C2-N4-O5 -50°; C2-N4-O5-H30 -121°; C1-C2-C6-C7 179°; C11-C12-O13-C14 -150°; C12-O13-C14-O15 1° | 2.06 |
| 4 | C1-C2-N4-O5 61°; C2-N4-O5-H30 -122°; C1-C2-C6-C7 46°; C11-C12-O13-C14 -83°; C12-O13-C14-O15 -1° | 2.93 |
| 5 | C1-C2-N4-O5 167°; C2-N4-O5-H30 -122°; C1-C2-C6-C7 160°; C11-C12-O13-C14 -161°; C12-O13-C14-O15 0° | 3.03 |

### c1cnc2c(c1)C[C@H]1CCC[C@H]1C2

| conformer | shape | relative energy (kcal/mol) |
| --- | --- | --- |
| 1 | differs in other angles | 0.00 |
| 2 | differs in other angles | 1.36 |

### C=C/C=C(/C(=O)CC(C)=O)c1ccccc1

| conformer | shape | relative energy (kcal/mol) |
| --- | --- | --- |
| 1 | C1-C2-C3-C4 -178°; C3-C4-C5-O6 11°; C4-C5-C7-C8 59°; C5-C7-C8-C9 -148°; C3-C4-C11-C12 69° | 0.00 |
| 2 | C1-C2-C3-C4 -179°; C3-C4-C5-O6 3°; C4-C5-C7-C8 -110°; C5-C7-C8-C9 -81°; C3-C4-C11-C12 64° | 0.67 |
| 3 | C1-C2-C3-C4 180°; C3-C4-C5-O6 -5°; C4-C5-C7-C8 -175°; C5-C7-C8-C9 -75°; C3-C4-C11-C12 -84° | 1.24 |
| 4 | C1-C2-C3-C4 -179°; C3-C4-C5-O6 9°; C4-C5-C7-C8 -96°; C5-C7-C8-C9 -38°; C3-C4-C11-C12 66° | 1.38 |